**Computed conformers (isolated molecules, atoms numbered as in the SMILES, hydrogens last, ±0.004 eV)**

C[C@](C[N+](=O)[O-])(NCc1cccnc1)c1ccnnc1C(=O)O:

conformer: shape | ΔE (eV)
1: C1-C2-C3-N4 -169°; C2-C3-N4-O5 -75°; C1-C2-N7-C8 -44°; C2-N7-C8-C9 -170°; N7-C8-C9-C10 20°; hydrogen bond O23-H···N19 1.85 Å | 0.000
2: C1-C2-C3-N4 41°; C2-C3-N4-O5 -108°; C1-C2-N7-C8 -163°; C2-N7-C8-C9 -72°; N7-C8-C9-C10 -58°; hydrogen bond N7-H···O22 1.98 Å; hydrogen bond O23-H···N19 1.83 Å | 0.025
3: C1-C2-C3-N4 -70°; C2-C3-N4-O5 -104°; C1-C2-N7-C8 -179°; C2-N7-C8-C9 65°; N7-C8-C9-C10 -105°; hydrogen bond N7-H···O22 1.96 Å; hydrogen bond O23-H···N19 1.85 Å | 0.041
4: C1-C2-C3-N4 78°; C2-C3-N4-O5 -83°; C1-C2-N7-C8 -50°; C2-N7-C8-C9 -56°; N7-C8-C9-C10 -58°; hydrogen bond N7-H···O22 1.97 Å | 0.065
5: C1-C2-C3-N4 -49°; C2-C3-N4-O5 -66°; C1-C2-N7-C8 -53°; C2-N7-C8-C9 179°; N7-C8-C9-C10 14°; hydrogen bond N7-H···O5 2.13 Å | 0.081

CS/C=C\CC(F)F:

1: C1-S2-C3-C4 -163°; C3-C4-C5-C6 -94°; C4-C5-C6-F7 -63° | 0.000
2: C1-S2-C3-C4 -153°; C3-C4-C5-C6 142°; C4-C5-C6-F7 59° | 0.034
3: C1-S2-C3-C4 172°; C3-C4-C5-C6 118°; C4-C5-C6-F7 59° | 0.051
4: C1-S2-C3-C4 -180°; C3-C4-C5-C6 1°; C4-C5-C6-F7 60° | 0.304

16
CS/C=C\CC(F)F conformer 1, 0.000 eV
C -0.92 -2.99 0.41
S -0.82 -1.22 0.69
C 0.26 -0.77 -0.61
C 0.92 0.39 -0.67
C 0.83 1.46 0.38
C -0.22 2.48 0.03
F 0.11 3.12 -1.13
F -0.28 3.43 1.00
H -1.60 -3.39 1.15
H 0.06 -3.46 0.54
H -1.31 -3.20 -0.58
H 0.34 -1.50 -1.41
H 1.52 0.59 -1.55
H 1.77 1.98 0.49
H 0.56 1.02 1.34
H -1.22 2.06 -0.10

16
CS/C=C\CC(F)F conformer 2, 0.034 eV
C 2.31 -2.24 -0.15
S 0.69 -1.68 -0.71
C 0.94 0.05 -0.61
C -0.04 0.94 -0.41
C -1.47 0.58 -0.18
C -2.13 1.47 0.84
F -2.08 2.77 0.43
F -1.48 1.40 2.03
H 3.09 -1.88 -0.82
H 2.50 -1.90 0.87
H 2.30 -3.32 -0.17
H 1.95 0.38 -0.77
H 0.22 1.99 -0.42
H -2.05 0.67 -1.10
H -1.56 -0.45 0.16
H -3.18 1.23 1.02

16
CS/C=C\CC(F)F conformer 3, 0.051 eV
C 0.21 2.90 1.46
S 0.40 1.12 1.32
C -0.11 0.91 -0.35
C -0.01 -0.23 -1.04
C 0.56 -1.50 -0.50
C -0.45 -2.62 -0.47
F -0.93 -2.86 -1.72
F -1.52 -2.28 0.30
H -0.83 3.19 1.30
H 0.49 3.16 2.48
H 0.86 3.42 0.77
H -0.54 1.79 -0.81
H -0.38 -0.24 -2.05
H 1.39 -1.84 -1.12
H 0.94 -1.37 0.51
H -0.05 -3.56 -0.09

16
CS/C=C\CC(F)F conformer 4, 0.304 eV
C 0.75 0.01 -2.97
S -0.28 -0.23 -1.51
C 0.87 0.30 -0.30
C 0.78 0.38 1.03
C -0.31 0.07 2.02
C -1.63 -0.47 1.54
F -1.46 -1.65 0.88
F -2.23 0.40 0.68
H 1.02 1.05 -3.09
H 1.64 -0.61 -2.93
H 0.14 -0.29 -3.82
H 1.81 0.61 -0.74
H 1.67 0.76 1.51
H 0.07 -0.65 2.75
H -0.54 0.98 2.59
H -2.32 -0.65 2.36

Oc1c(S)cccc1/C=N\c1csc2c1CCC2:

1: H19-O1-C2-C3 -6°; C2-C3-S4-H20 -86°; C7-C8-C9-N10 -38°; C9-N10-C11-C12 132° | 0.000
2: H19-O1-C2-C3 154°; C2-C3-S4-H20 -2°; C7-C8-C9-N10 -137°; C9-N10-C11-C12 -131° | 0.004
3: H19-O1-C2-C3 -6°; C2-C3-S4-H20 -84°; C7-C8-C9-N10 -37°; C9-N10-C11-C12 -61° | 0.054
4: H19-O1-C2-C3 -2°; C2-C3-S4-H20 -87°; C7-C8-C9-N10 38°; C9-N10-C11-C12 62° | 0.058

N[C@H]1CSCC[C@H]2CCCC[C@]21/C=N\O:

1: H16-N1-C2-C3 -60°; C11-C12-C13-N14 33°; C13-N14-O15-H35 -178°; C6 on C7 axial; C13 on C12 axial; C2 on C12 equatorial | 0.000
2: H16-N1-C2-C3 -41°; C11-C12-C13-N14 58°; C13-N14-O15-H35 -180°; C6 on C7 equatorial; C13 on C12 equatorial; C2 on C12 axial | 0.059
3: H16-N1-C2-C3 -45°; C11-C12-C13-N14 -63°; C13-N14-O15-H35 179°; C6 on C7 equatorial; C13 on C12 equatorial; C2 on C12 axial | 0.077

N[C@H]1CSCC[C@@H]2CCCC[C@]21/C=N/O:

1: H16-N1-C2-C3 80°; C11-C12-C13-N14 99°; C13-N14-O15-H35 180°; C6 on C7 equatorial; C13 on C12 axial; C2 on C12 equatorial | 0.000
2: H16-N1-C2-C3 96°; C11-C12-C13-N14 -115°; C13-N14-O15-H35 -180°; C6 on C7 equatorial; C13 on C12 axial; C2 on C12 equatorial | 0.015
3: H16-N1-C2-C3 -63°; C11-C12-C13-N14 99°; C13-N14-O15-H35 180°; C6 on C7 equatorial; C13 on C12 axial; C2 on C12 equatorial | 0.024
4: H16-N1-C2-C3 173°; C11-C12-C13-N14 118°; C13-N14-O15-H35 -179°; C6 on C7 equatorial; C13 on C12 axial; C2 on C12 equatorial | 0.062
5: H16-N1-C2-C3 71°; C11-C12-C13-N14 24°; C13-N14-O15-H35 178° | 0.185

CP(C)/C=C/C=C/CF:

1: C1-P2-C4-C5 -128°; C4-C5-C6-C7 -180°; C6-C7-C8-F9 -1° | 0.000
2: C1-P2-C4-C5 -133°; C4-C5-C6-C7 32°; C6-C7-C8-F9 -122° | 0.122
3: C1-P2-C4-C5 -127°; C4-C5-C6-C7 -31°; C6-C7-C8-F9 -119° | 0.129